Computed geometry (isolated molecules, Å, at the energy minimum):

CC(C)(CCl)c1ccccc1, C10H13Cl

Rotational constants (GHz): 2.115, 0.522, 0.490

24
C10H13Cl
C 1.59 -1.40 0.71
C 0.54 -0.32 0.94
C -0.46 -0.81 1.98
C 1.22 0.97 1.40
Cl 2.14 0.79 2.93
C -0.19 0.06 -0.35
C 0.19 -0.44 -1.60
C -0.48 -0.06 -2.76
C -1.55 0.83 -2.70
C -1.94 1.33 -1.46
C -1.27 0.95 -0.31
H 2.05 -1.66 1.66
H 2.37 -1.07 0.03
H 1.13 -2.30 0.30
H 0.06 -1.08 2.90
H -1.21 -0.06 2.23
H -0.98 -1.70 1.61
H 0.48 1.75 1.59
H 1.93 1.32 0.65
H 1.01 -1.13 -1.68
H -0.17 -0.46 -3.71
H -2.07 1.12 -3.60
H -2.77 2.02 -1.40
H -1.60 1.35 0.64

C=Cc1ccnc(-c2ccccc2)c1, C13H11N

Rotational constants (GHz): 1.510, 0.409, 0.328

25
C13H11N
C 1.50 3.64 -0.95
C 2.33 2.59 -0.97
C 1.95 1.20 -0.72
C 2.88 0.18 -0.96
C 2.50 -1.14 -0.75
N 1.30 -1.51 -0.31
C 0.40 -0.53 -0.06
C -0.93 -0.97 0.43
C -1.73 -0.13 1.20
C -2.98 -0.56 1.64
C -3.44 -1.83 1.30
C -2.64 -2.67 0.54
C -1.39 -2.25 0.11
C 0.69 0.81 -0.26
H 1.87 4.64 -1.15
H 0.45 3.54 -0.73
H 3.37 2.76 -1.21
H 3.87 0.41 -1.31
H 3.20 -1.94 -0.94
H -1.38 0.84 1.49
H -3.59 0.09 2.24
H -4.41 -2.16 1.64
H -2.99 -3.66 0.28
H -0.76 -2.90 -0.48
H -0.07 1.56 -0.07

C[S@@](=O)c1ccc([SiH3])s1, C5H8OS2Si

Rotational constants (GHz): 2.945, 0.521, 0.469

17
C5H8OS2Si
C 2.97 0.88 -0.72
S 1.57 1.98 -0.99
O 1.38 2.08 -2.46
C 0.32 0.85 -0.42
C -0.64 0.31 -1.23
C -1.54 -0.51 -0.49
C -1.27 -0.57 0.85
Si -2.20 -1.54 2.13
S 0.11 0.39 1.22
H 3.04 0.65 0.34
H 2.81 -0.02 -1.31
H 3.85 1.42 -1.06
H -0.67 0.51 -2.29
H -2.36 -1.04 -0.95
H -2.80 -0.64 3.14
H -1.31 -2.49 2.82
H -3.27 -2.27 1.42

NC/C=C/C=N/Br, C4H7BrN2

Rotational constants (GHz): 11.500, 0.439, 0.425

14
C4H7BrN2
N 1.58 -0.02 1.87
C 1.79 -0.33 0.47
C 0.61 -0.23 -0.46
C -0.63 0.13 -0.10
C -1.70 0.20 -1.08
N -2.87 0.54 -0.68
Br -4.14 0.57 -2.07
H 0.88 -0.63 2.27
H 1.25 0.93 1.98
H 2.20 -1.34 0.40
H 2.58 0.32 0.09
H 0.81 -0.46 -1.50
H -0.88 0.37 0.92
H -1.47 -0.05 -2.11

NC/C=C\C=N/Br, C4H7BrN2

Rotational constants (GHz): 7.862, 0.535, 0.514

14
C4H7BrN2
N 1.38 0.51 1.99
C 1.27 0.21 0.56
C 0.19 -0.81 0.36
C -0.84 -0.76 -0.49
C -1.10 0.34 -1.41
N -2.01 0.50 -2.29
Br -3.25 -0.93 -2.47
H 0.56 1.03 2.30
H 2.18 1.10 2.16
H 1.12 1.09 -0.07
H 2.22 -0.24 0.25
H 0.27 -1.67 1.01
H -1.54 -1.58 -0.52
H -0.43 1.20 -1.38

CC(C)[C@@](C)(c1ccsn1)c1[nH]ccc1S(=O)(=O)Nc1ccoc1, C16H19N3O3S2

Rotational constants (GHz): 0.285, 0.202, 0.197

43
C16H19N3O3S2
C 1.79 0.56 2.29
C 1.02 0.58 0.97
C 1.45 1.78 0.13
C 1.13 -0.77 0.19
C 2.60 -1.21 0.10
C 0.36 -1.87 0.90
C 0.49 -3.25 0.58
C -0.33 -4.00 1.38
S -1.17 -2.98 2.43
N -0.49 -1.59 1.88
C 0.56 -0.60 -1.21
N 1.40 -0.34 -2.25
C 0.71 -0.09 -3.40
C -0.62 -0.20 -3.11
C -0.72 -0.52 -1.73
S -2.28 -0.83 -1.01
O -2.33 -2.17 -0.52
O -3.24 -0.36 -1.96
N -2.43 0.11 0.32
C -2.37 1.51 0.23
C -2.07 2.37 1.34
C -2.12 3.63 0.84
O -2.42 3.62 -0.47
C -2.57 2.32 -0.84
H 2.86 0.60 2.12
H 1.52 1.44 2.87
H 1.55 -0.32 2.88
H -0.03 0.71 1.20
H 0.83 1.91 -0.76
H 2.49 1.71 -0.18
H 1.35 2.69 0.73
H 3.24 -0.39 -0.23
H 2.96 -1.52 1.09
H 2.73 -2.05 -0.58
H 1.11 -3.65 -0.20
H -0.47 -5.07 1.37
H 2.40 -0.29 -2.17
H 1.21 0.12 -4.33
H -1.45 -0.08 -3.78
H -1.95 -0.30 1.12
H -1.87 2.08 2.35
H -1.98 4.60 1.29
H -2.84 2.13 -1.87